Acidities, computed (gas phase, 298.15 K, machine-learned potential, ±0.5 kcal/mol)

**CC(C)c1cc(S)n[nH]1**

ion formed	atom	deprotonation enthalpy (kcal/mol)
CC(C)c1cc([S-])n[nH]1	S	346.0
CC(C)c1cc(S)n[n-]1	N	347.0

**CCc1cc(-c2ccccc2)[nH]n1**

ion formed	atom	deprotonation enthalpy (kcal/mol)
CCc1cc(-c2ccccc2)[n-]n1	N	346.7